Calculated reaction energies (gas phase, 298.15 K, from a machine-learned potential, ±0.8 kcal/mol):

reaction	type	heat of reaction (kcal/mol)	Gibbs energy of reaction (kcal/mol)	log10 K
FC(F)(F)c1ccc(Br)s1 + chlorine (ClCl) -> FC(F)(F)c1cc(Cl)c(Br)s1 + hydrogen chloride (Cl)	chlorination of the aromatic ring	-26.2	-25.6	18.8
FC(F)(F)c1ccc(Br)s1 + nitric acid (O[N+](=O)[O-]) -> O=[N+]([O-])c1cc(Br)sc1C(F)(F)F + water (O)	nitration of the aromatic ring with nitric acid	-21.8	-19.9	14.6
FC(F)(F)c1ccc(C2CC2)s1 + chlorine (ClCl) -> FC(F)(F)c1cc(Cl)c(C2CC2)s1 + hydrogen chloride (Cl)	chlorination of the aromatic ring	-27.6	-27.0	19.8
FC(F)(F)c1ccc(C2CC2)s1 + nitric acid (O[N+](=O)[O-]) -> O=[N+]([O-])c1cc(C(F)(F)F)sc1C1CC1 + water (O)	nitration of the aromatic ring with nitric acid	-27.5	-25.8	18.9
2-trifluoromethylthiophene (FC(F)(F)c1cccs1) + nitric acid (O[N+](=O)[O-]) -> O=[N+]([O-])c1csc(C(F)(F)F)c1 + water (O)	nitration of the aromatic ring with nitric acid	-26.8	-25.4	18.7
2-trifluoromethylthiophene (FC(F)(F)c1cccs1) + chlorine (ClCl) -> FC(F)(F)c1cc(Cl)cs1 + hydrogen chloride (Cl)	chlorination of the aromatic ring	-26.6	-26.1	19.1
2-difluoromethylthiophene (FC(F)c1cccs1) + nitric acid (O[N+](=O)[O-]) -> O=[N+]([O-])c1ccsc1C(F)F + water (O)	nitration of the aromatic ring with nitric acid	-26.3	-24.6	18.0
2-difluoromethylthiophene (FC(F)c1cccs1) + chlorine (ClCl) -> FC(F)c1ccc(Cl)s1 + hydrogen chloride (Cl)	chlorination of the aromatic ring	-24.9	-24.6	18.0
Fc1ccc(-c2ccc(C3CCC3)s2)cc1 + chlorine (ClCl) -> Fc1ccc(-c2ccc(C3CCC3Cl)s2)cc1 + hydrogen chloride (Cl)	chlorination of a saturated carbon	-31.9	-31.1	22.8
Fc1ccc(-c2ccc(C3CCC3)s2)cc1 + hydrogen ([H][H]) -> CCCCc1ccc(-c2ccc(F)cc2)s1	opening of the four-membered ring with hydrogen	-33.4	-25.9	19.0
Fc1ccc(-c2ccc(Cl)cc2)s1 + nitric acid (O[N+](=O)[O-]) -> O=[N+]([O-])c1cc(Cl)ccc1-c1ccc(F)s1 + water (O)	nitration of the aromatic ring with nitric acid	-23.7	-22.4	16.4
Fc1ccc(-c2ccc(Cl)cc2)s1 + nitric acid (O[N+](=O)[O-]) -> O=[N+]([O-])c1cc(-c2ccc(Cl)cc2)sc1F + water (O)	nitration of the aromatic ring with nitric acid	-24.5	-23.1	16.9